Acidities of N#CC(CC=O)C(F)F (computed, isolated molecules, 298.15 K, ±0.02 eV)

ion formed: atom | deprotonation enthalpy (eV)
- N#CC([CH-]C=O)C(F)F: C | 14.753
- N#C[C-](CC=O)C(F)F: C | 14.934